**Computed proton affinities of CSCN (isolated molecules, 298.15 K, from a machine-learned potential, ±0.4 kcal/mol)**

ion formed	atom	proton affinity (kcal/mol)
CSC[NH3+]	N	213.5
C[SH+]CN	S	203.1